## Computed electron affinities of radicals (isolated molecules, 298.15 K, ±0.6 kcal/mol)

{"radical": "CC(C)(C)c1cc(-c2ccccc2)ccc1[S]", "anion": "CC(C)(C)c1cc(-c2ccccc2)ccc1[S-]", "electron_affinity_kcal_per_mol": 59.1}